**Conformers, calculated (gas phase, atoms numbered as in the SMILES, hydrogens last, from a machine-learned potential, ±0.004 eV)**

**CC(=O)N/C(=C\[C@H]1CO1)C1CC1**

| conformer | shape | relative energy (eV) |
| --- | --- | --- |
| 1 | C1-C2-N4-C5 -178°; C2-N4-C5-C6 -165°; C5-C6-C7-C8 -79°; N4-C5-C10-C11 79°; hydrogen bond N4-H···O9 1.92 Å | 0.000 |
| 2 | C1-C2-N4-C5 -4°; C2-N4-C5-C6 60°; C5-C6-C7-C8 168°; N4-C5-C10-C11 -81° | 0.100 |
| 3 | C1-C2-N4-C5 172°; C2-N4-C5-C6 -134°; C5-C6-C7-C8 -101°; N4-C5-C10-C11 8°; hydrogen bond N4-H···O9 1.95 Å | 0.146 |
| 4 | C1-C2-N4-C5 1°; C2-N4-C5-C6 151°; C5-C6-C7-C8 -45°; N4-C5-C10-C11 -134°; hydrogen bond N4-H···O9 2.00 Å | 0.154 |
| 5 | C1-C2-N4-C5 -179°; C2-N4-C5-C6 158°; C5-C6-C7-C8 85°; N4-C5-C10-C11 -147° | 0.158 |

**CC(=O)N/C(=C/CO)C1CC1**

| conformer | shape | relative energy (eV) |
| --- | --- | --- |
| 1 | C1-C2-N4-C5 177°; C2-N4-C5-C6 4°; C5-C6-C7-O8 -98°; C6-C7-O8-H19 -51°; N4-C5-C9-C10 -133° | 0.000 |
| 2 | C1-C2-N4-C5 -175°; C2-N4-C5-C6 -5°; C5-C6-C7-O8 -82°; C6-C7-O8-H19 -48°; N4-C5-C9-C10 48° | 0.052 |
| 3 | C1-C2-N4-C5 -179°; C2-N4-C5-C6 144°; C5-C6-C7-O8 -117°; C6-C7-O8-H19 55°; N4-C5-C9-C10 -124° | 0.091 |
| 4 | C1-C2-N4-C5 178°; C2-N4-C5-C6 1°; C5-C6-C7-O8 -130°; C6-C7-O8-H19 -171°; N4-C5-C9-C10 56° | 0.102 |

**CC(=O)N/C(=C\CO)C1CC1**

| conformer | shape | relative energy (eV) |
| --- | --- | --- |
| 1 | C1-C2-N4-C5 169°; C2-N4-C5-C6 56°; C5-C6-C7-O8 -106°; C6-C7-O8-H19 66°; N4-C5-C9-C10 -80°; hydrogen bond O8-H···O3 1.97 Å | 0.000 |
| 2 | C1-C2-N4-C5 173°; C2-N4-C5-C6 60°; C5-C6-C7-O8 -104°; C6-C7-O8-H19 64°; N4-C5-C9-C10 42°; hydrogen bond O8-H···O3 1.98 Å | 0.025 |
| 3 | C1-C2-N4-C5 179°; C2-N4-C5-C6 157°; C5-C6-C7-O8 55°; C6-C7-O8-H19 57°; N4-C5-C9-C10 -148°; hydrogen bond N4-H···O8 2.06 Å | 0.075 |
| 4 | C1-C2-N4-C5 179°; C2-N4-C5-C6 -155°; C5-C6-C7-O8 -112°; C6-C7-O8-H19 43°; N4-C5-C9-C10 74° | 0.229 |

**CC(=O)N/C(=C/OC(C)=O)C1CC1**

| conformer | shape | relative energy (eV) |
| --- | --- | --- |
| 1 | C1-C2-N4-C5 -177°; C2-N4-C5-C6 -4°; C5-C6-O7-C8 174°; C6-O7-C8-C9 177°; N4-C5-C11-C12 58° | 0.000 |
| 2 | C1-C2-N4-C5 -178°; C2-N4-C5-C6 -2°; C5-C6-O7-C8 65°; C6-O7-C8-C9 -180°; N4-C5-C11-C12 -60° | 0.028 |
| 3 | C1-C2-N4-C5 -179°; C2-N4-C5-C6 -137°; C5-C6-O7-C8 172°; C6-O7-C8-C9 177°; N4-C5-C11-C12 126° | 0.069 |
| 4 | C1-C2-N4-C5 178°; C2-N4-C5-C6 2°; C5-C6-O7-C8 -177°; C6-O7-C8-C9 -177°; N4-C5-C11-C12 -143° | 0.099 |

**CC(=O)N/C(=C\OC(C)=O)C1CC1**

| conformer | shape | relative energy (eV) |
| --- | --- | --- |
| 1 | C1-C2-N4-C5 178°; C2-N4-C5-C6 -164°; C5-C6-O7-C8 -178°; C6-O7-C8-C9 -179°; N4-C5-C11-C12 79° | 0.000 |
| 2 | C1-C2-N4-C5 2°; C2-N4-C5-C6 154°; C5-C6-O7-C8 178°; C6-O7-C8-C9 180°; N4-C5-C11-C12 -139° | 0.097 |
| 3 | C1-C2-N4-C5 3°; C2-N4-C5-C6 160°; C5-C6-O7-C8 177°; C6-O7-C8-C9 -179°; N4-C5-C11-C12 -142° | 0.097 |
| 4 | C1-C2-N4-C5 0°; C2-N4-C5-C6 58°; C5-C6-O7-C8 -180°; C6-O7-C8-C9 -179°; N4-C5-C11-C12 81° | 0.129 |
| 5 | C1-C2-N4-C5 178°; C2-N4-C5-C6 174°; C5-C6-O7-C8 137°; C6-O7-C8-C9 0°; N4-C5-C11-C12 -153° | 0.225 |

**CC(=O)N/C(=C/Oc1ccccc1)C1CC1**

| conformer | shape | relative energy (eV) |
| --- | --- | --- |
| 1 | C1-C2-N4-C5 -177°; C2-N4-C5-C6 -8°; C5-C6-O7-C8 -142°; C6-O7-C8-C9 -163°; N4-C5-C14-C15 -62° | 0.000 |
| 2 | C1-C2-N4-C5 179°; C2-N4-C5-C6 -2°; C5-C6-O7-C8 -137°; C6-O7-C8-C9 -164°; N4-C5-C14-C15 -61° | 0.007 |
| 3 | C1-C2-N4-C5 176°; C2-N4-C5-C6 42°; C5-C6-O7-C8 139°; C6-O7-C8-C9 162°; N4-C5-C14-C15 -33° | 0.026 |
| 4 | C1-C2-N4-C5 179°; C2-N4-C5-C6 5°; C5-C6-O7-C8 69°; C6-O7-C8-C9 16°; N4-C5-C14-C15 -64° | 0.059 |
| 5 | C1-C2-N4-C5 -174°; C2-N4-C5-C6 -23°; C5-C6-O7-C8 -139°; C6-O7-C8-C9 16°; N4-C5-C14-C15 -145° | 0.084 |